Computed positions (Å) and forces (eV/Å, ±0.009), one bond to hydrogen stretched or pressed. Atoms in the order of the SMILES, hydrogens last

molecule	bond	relaxed length (Å)	length (Å)	force on H, away from its neighbour (eV/Å)	energy above the relaxed shape (eV)
C#CCC(=C)/C=C/C=C	C6–H15	1.085	1.302	-4.062	0.539
C#CCC(=O)/C=C(/O)CN	C9–H16	1.087	1.305	-3.947	0.527
C=CCC(=O)[C@@H](O)C(F)F	C3–H15	1.089	1.417	-4.496	1.000
NC(=O)/C=C\C=C/Br	C4–H11	1.083	1.191	-2.751	0.165
C#CCNC(=S)NC=O	C1–H10	1.062	0.977	4.340	0.170
C=CC1=C[C@@H]1C=O	C6–H13	1.108	1.330	-3.392	0.468

# C#CCC(=C)/C=C/C=C

19
positions, forces
C -1.647 1.764 3.428 -0.009 0.004 0.010
C -1.019 1.321 2.500 0.005 -0.015 -0.026
C -0.253 0.785 1.380 0.051 0.011 -0.001
C -1.071 0.021 0.364 -0.212 -0.146 -0.166
C -2.395 -0.152 0.484 -0.021 0.028 0.057
C -0.359 -0.536 -0.779 -1.959 -1.769 -2.350
C 0.963 -0.433 -1.013 -0.187 -0.166 -0.216
C 1.608 -1.014 -2.173 0.023 -0.018 -0.037
C 2.920 -0.918 -2.419 0.039 0.007 -0.003
H -2.198 2.156 4.246 0.003 0.002 0.002
H 0.259 1.609 0.876 0.000 -0.001 0.005
H 0.532 0.132 1.769 -0.001 0.002 -0.003
H -2.942 -0.706 -0.266 0.016 0.001 -0.004
H -2.942 0.250 1.323 0.014 -0.002 -0.015
H -1.090 -1.187 -1.637 2.289 2.028 2.673
H 1.602 0.103 -0.320 -0.035 0.013 0.033
H 0.971 -1.553 -2.866 -0.008 0.015 0.027
H 3.576 -0.386 -1.743 0.007 -0.003 -0.003
H 3.364 -1.366 -3.296 -0.013 0.008 0.017

# C#CCC(=O)/C=C(/O)CN

19
positions, forces
C -2.089 -1.550 -3.087 0.002 -0.017 -0.012
C -2.222 -0.719 -2.225 -0.003 0.022 0.009
C -2.360 0.293 -1.183 -0.013 -0.052 0.036
C -1.082 0.571 -0.386 -0.015 -0.044 -0.004
O -0.841 1.723 -0.055 0.001 0.034 -0.020
C -0.270 -0.575 -0.031 0.010 0.015 -0.040
C 0.855 -0.463 0.709 -0.108 0.153 0.168
O 1.563 -1.545 1.025 0.038 0.006 0.027
C 1.430 0.836 1.247 -2.269 1.408 2.086
N 2.677 0.550 1.966 -0.148 0.018 0.025
H -1.976 -2.281 -3.849 0.000 0.006 0.007
H -3.120 -0.028 -0.466 0.009 0.007 -0.018
H -2.688 1.240 -1.604 -0.005 0.029 -0.012
H -0.567 -1.556 -0.372 0.006 0.015 -0.003
H 2.318 -1.193 1.546 -0.015 -0.019 -0.005
H 0.544 1.402 2.020 2.650 -1.707 -2.376
H 1.579 1.527 0.421 -0.138 0.097 0.144
H 2.636 0.863 2.922 0.001 -0.012 0.009
H 3.468 0.996 1.530 -0.003 0.041 -0.023

# C=CCC(=O)[C@@H](O)C(F)F

18
positions, forces
C -2.338 0.651 0.998 0.047 0.054 0.020
C -1.948 0.361 -0.241 0.015 0.107 -0.313
C -0.670 0.864 -0.855 -0.756 1.460 -3.184
C 0.281 -0.283 -1.087 -0.129 0.186 -0.484
O 0.498 -0.746 -2.184 0.053 -0.072 0.083
C 0.968 -0.937 0.115 -0.026 0.003 0.057
O 1.720 -2.035 -0.303 -0.011 0.031 0.003
C 1.893 0.034 0.833 0.029 -0.006 0.029
F 1.178 0.886 1.618 -0.006 0.002 -0.018
F 2.574 0.793 -0.062 -0.004 0.003 0.000
H -3.264 0.266 1.398 0.003 -0.026 -0.001
H -1.740 1.285 1.640 -0.003 0.020 0.004
H -2.561 -0.279 -0.865 0.012 -0.016 0.008
H -0.208 1.593 -0.193 -0.027 0.150 -0.190
H -0.915 1.459 -2.117 0.807 -1.891 3.999
H 0.200 -1.243 0.831 0.009 -0.003 0.009
H 1.663 -2.035 -1.270 -0.002 -0.002 -0.015
H 2.612 -0.496 1.453 -0.011 0.001 -0.006

# NC(=O)/C=C\C=C/Br

14
positions, forces
N 0.201 -0.949 2.750 -0.045 0.016 -0.010
C -0.251 -0.466 1.559 0.114 -0.064 0.144
O -1.426 -0.190 1.389 0.015 0.008 -0.045
C 0.811 -0.326 0.530 2.343 -0.648 0.646
C 0.629 0.119 -0.727 0.123 -0.037 0.023
C -0.626 0.542 -1.314 0.006 -0.009 0.016
C -0.768 0.975 -2.571 0.028 0.001 0.002
Br 0.634 1.121 -3.822 -0.010 -0.002 0.011
H -0.459 -1.038 3.501 0.008 0.001 -0.007
H 1.169 -1.132 2.920 0.005 0.002 -0.017
H 1.913 -0.639 0.855 -2.546 0.722 -0.750
H 1.499 0.167 -1.369 -0.017 0.005 -0.001
H -1.509 0.504 -0.693 -0.008 0.004 -0.003
H -1.716 1.284 -2.979 -0.013 0.002 -0.008

# C#CCNC(=S)NC=O

15
positions, forces
C -2.330 -2.225 1.315 2.303 1.785 -3.365
C -1.709 -1.745 0.402 -0.055 -0.044 0.082
C -0.950 -1.156 -0.696 -0.010 0.007 0.019
N -0.078 -0.112 -0.186 -0.004 -0.023 -0.034
C 0.731 0.564 -0.996 0.008 0.007 -0.014
S 0.862 0.341 -2.631 -0.002 0.001 0.016
N 1.521 1.539 -0.375 -0.003 -0.006 -0.018
C 1.566 1.882 0.945 -0.022 -0.009 0.031
O 0.901 1.380 1.829 0.016 0.007 -0.016
H -2.836 -2.615 2.054 -2.247 -1.739 3.281
H -0.352 -1.915 -1.201 0.009 -0.003 -0.002
H -1.621 -0.735 -1.446 -0.002 0.002 -0.002
H -0.069 0.116 0.802 0.001 0.006 0.021
H 2.122 2.030 -1.017 0.004 0.004 -0.001
H 2.286 2.686 1.135 0.005 0.005 0.002

# C=CC1=C[C@@H]1C=O

13
positions, forces
C -0.523 -1.905 -0.961 0.017 0.015 -0.010
C -0.013 -0.765 -1.443 -0.010 -0.023 -0.003
C 0.058 0.423 -0.641 -0.014 0.012 -0.007
C 0.326 1.670 -0.432 -0.010 0.020 -0.007
C -0.316 0.942 0.731 0.255 -0.019 -0.171
C 0.534 0.551 1.878 2.570 -0.538 0.123
O 0.133 0.405 3.008 0.426 0.062 -0.727
H -0.890 -1.960 0.054 -0.001 0.002 0.006
H -0.579 -2.794 -1.572 0.001 -0.001 0.001
H 0.357 -0.703 -2.458 -0.004 0.002 0.022
H 0.672 2.632 -0.761 -0.002 -0.032 0.031
H -1.360 1.114 0.979 0.055 -0.016 0.055
H 1.813 0.359 1.569 -3.283 0.515 0.688